Geometry (calculated, gas phase, Å, at the energy minimum)

**O=C(O)Cc1ccc([N+](=O)[O-])cc1, C8H7NO4**

Rotational constants (GHz): 2.189, 0.376, 0.349

20
O=C(O)Cc1ccc([N+](=O)[O-])cc1 C8H7NO4
O 2.0909 1.5392 -2.1597
O 2.5823 2.4509 -0.1702
C 2.2108 0.0741 -0.3081
O -3.7368 -0.4395 1.9767
H 0.8128 0.9263 1.8437
N -3.2976 -0.9224 0.9437
H 0.4059 -1.3860 -1.7346
C -0.0234 -0.9771 -0.8305
C -1.8856 -0.6759 0.6248
H -1.9869 -1.8099 -1.1820
C -1.3588 -1.2179 -0.5357
C 2.3352 1.4819 -0.8363
H 2.8262 0.0066 0.5852
H 2.1394 2.4713 -2.4082
C 0.7668 -0.2124 0.0251
H -1.5819 0.4966 2.3862
C -1.1285 0.0938 1.4947
H 2.5723 -0.6283 -1.0551
C 0.2040 0.3220 1.1850
O -3.9473 -1.5931 0.1553

**NN[C@@H]1CC[C@@H]2[C@@H](C1)[C@@H](C#C[C@H]1CCCN1)CN[C@H]2C(F)F, C16H26F2N4**

Rotational constants (GHz): 0.304, 0.167, 0.120

48
NN[C@@H]1CC[C@@H]2[C@@H](C1)[C@@H](C#C[C@H]1CCCN1)CN[C@H]2C(F)F C16H26F2N4
H -3.6904 0.6623 -1.9438
H 3.8870 3.9817 0.0635
C -0.0103 -2.0921 2.1027
C 2.9959 1.4851 0.7604
C 0.4142 -1.7343 0.6670
N -2.3990 1.0004 -4.1759
C -3.1890 -0.5362 -0.2265
H 5.9253 1.8831 -0.5665
C -1.7344 -0.2001 -2.2328
H -1.4558 -3.3035 2.9152
H 4.6419 0.1625 0.3419
H -3.6062 -1.4466 -0.6691
C -2.3987 -1.9908 1.6667
H 5.7741 2.8761 0.8721
H -3.1506 -2.6382 1.2023
C 1.3486 -0.6088 0.7147
N -1.2660 -2.8245 2.0460
H 2.7412 2.1662 1.5776
H 2.9078 1.5873 -1.2550
H -2.0297 1.1652 -5.1011
H 4.3206 3.3722 -1.5277
H -0.8619 1.4806 -2.9483
H -2.4235 1.3566 -0.9252
H -0.0904 0.3964 -1.0101
C -3.1013 -1.3654 2.8564
C -0.8365 -1.4548 -0.2156
C -0.5153 -0.5375 -1.3915
H -3.9774 -0.0996 0.3909
F -2.2675 -0.5527 3.5606
H 0.2488 -0.9962 -2.0225
C 4.0873 3.0751 -0.5081
N -1.2968 0.6480 -3.3354
H -2.1409 -1.1081 -2.6873
F -3.4953 -2.3484 3.7169
H -1.1572 -2.4227 -0.6126
H 0.9323 -2.5914 0.2319
H 0.7448 -2.7289 2.5600
C 4.4855 1.1020 0.8707
N 2.8746 2.2516 -0.4884
H -2.8463 1.8562 -3.8656
C -2.8098 0.4215 -1.3474
H -3.9848 -0.7874 2.5869
C -1.9894 -0.9224 0.6388
H 4.7958 0.9596 1.9040
C 2.0866 0.3450 0.7790
H -1.6340 -0.0288 1.1652
C 5.2166 2.2610 0.1680
H -0.0705 -1.1761 2.6969

**CN(c1ccncc1)[C@@H]1CCN[C@@H]2NCC[C@H]3CCCCC[C@]321, C19H30N4**

Rotational constants (GHz): 0.436, 0.204, 0.176

53
CN(c1ccncc1)[C@@H]1CCN[C@@H]2NCC[C@H]3CCCCC[C@]321 C19H30N4
H 1.3499 -0.4326 2.2634
C 2.3783 3.4303 -1.8313
H -3.9577 -2.7052 -0.1548
C 1.9939 0.3163 1.8186
N 3.6523 3.6975 -1.5270
H -0.3662 -2.4848 -2.6899
H 1.9717 3.9645 -2.6812
H 1.4087 -1.4461 0.3948
H -0.3815 1.8791 0.1095
C -0.1312 0.9847 0.6840
C -2.0752 1.6361 2.1038
C 4.1328 3.0214 -0.4822
H -1.6960 -2.7837 -0.9475
H -3.4677 -1.9304 1.3602
C -0.6929 -0.1100 -1.5466
C -1.8310 -2.5553 0.1099
H -0.0178 2.1371 2.4854
C 3.4166 2.1040 0.2720
C -3.2359 -2.0231 0.2940
H 0.8284 -2.9040 1.1572
H 5.1629 3.2264 -0.2172
C 2.0754 1.8266 -0.0505
C 0.6395 -2.2077 0.3347
C -0.6026 1.2961 2.1077
C 1.5680 2.5341 -1.1556
H 0.2706 -3.8944 -0.9708
H -1.7098 -3.4917 0.6603
C -0.7454 -1.5739 0.5734
H -2.4291 1.8206 3.1176
H -0.4530 0.4520 2.7792
N -2.7790 0.4931 1.5551
C -0.9420 -0.1578 -0.0253
H 2.9141 -0.1821 1.5172
H -2.5858 1.1741 -0.4401
H 3.9114 1.6304 1.1037
H 1.9048 -3.2989 -0.9557
H -2.2397 2.5546 1.5174
N -3.3176 -0.7484 -0.4139
C 0.8611 -2.9772 -0.9687
H 2.2382 1.0655 2.5786
N 1.3400 0.8964 0.6570
H -0.7941 0.9351 -1.8531
H -4.2670 -0.4005 -0.4335
H -3.7799 0.6349 1.6165
H 0.5645 2.3830 -1.5162
H 0.7172 -0.2487 -3.1274
H -0.8713 -1.4631 1.6553
H 1.4793 -0.3420 -1.5624
H -1.5233 -0.6285 -2.0289
H 1.3472 -2.4887 -3.0036
C -2.4409 0.2540 0.1504
C 0.6080 -0.6739 -2.1273
C 0.5986 -2.1951 -2.2659

**CN(c1ccncc1)[C@@H]1CCN[C@H]2NCC[C@@H]3CCCCC[C@@]321, C19H30N4**

Rotational constants (GHz): 0.391, 0.220, 0.180

53
CN(c1ccncc1)[C@@H]1CCN[C@H]2NCC[C@@H]3CCCCC[C@@]321 C19H30N4
C -4.4868 -1.2723 1.9834
H -5.5032 -1.0451 2.2817
H 0.3108 1.2997 -2.2248
C 1.6100 -1.1102 -2.2445
C -0.2643 0.9065 -1.3821
C 1.8594 1.4765 -0.2513
H 0.5471 -1.7151 -0.5075
H -0.9843 -2.1996 0.9362
H 1.8640 3.4714 0.1738
H -3.9622 0.7834 1.8805
H 2.4677 -1.7774 -2.3604
H 0.1203 -2.6159 -2.5263
N 1.3134 2.6539 0.3970
H 0.1022 1.0948 3.0830
H -2.1108 2.1390 2.2637
H 1.9144 -0.1561 -2.6824
C 1.3137 -0.9690 -0.7379
H -1.4923 -0.8901 -1.1981
H -0.4871 0.0116 -3.9309
C -3.6078 -0.2263 1.7503
N 3.0619 1.0083 0.4431
H 1.6470 0.5207 2.4779
H 3.8970 -0.1617 -1.1412
H 3.7582 1.7423 0.3953
N -1.3928 0.5126 1.1027
H 2.1330 2.7070 2.3669
H 0.4637 3.2359 2.2022
C 2.5558 -1.3119 0.0859
C 1.1909 2.5031 1.8510
H -2.6625 -3.8696 1.4133
C -1.9612 -1.8656 1.2487
H 4.5069 -0.4809 0.4846
C 0.7546 1.0794 2.2090
H -2.1962 0.3801 -2.1556
C 0.7372 0.4104 -0.3207
H 2.3092 -1.3896 1.1476
C -0.7527 -0.7805 -3.2237
C -1.8599 1.8781 1.2299
C -2.9250 -2.8232 1.5122
H 2.9451 -2.2809 -0.2304
H 0.1691 -0.7608 1.4026
H 0.8045 -2.0148 -4.0208
C 3.6089 -0.2358 -0.0822
C 0.0527 0.2754 1.0981
H -0.7986 1.7632 -0.9858
C -2.2802 -0.4980 1.3678
H -1.5626 -1.3489 -3.6857
H 2.0963 1.7655 -1.2844
H -2.7460 2.0300 0.6130
C 0.4454 -1.7042 -3.0373
H -1.0852 2.5482 0.8728
N -4.1853 -2.5686 1.8787
C -1.2531 -0.1254 -1.9390

**COc1ccc(N(C)[C@@H]2CSCC[C@H]2C(C)=O)c(S(N)(=O)=O)c1, C15H22N2O4S2**

Rotational constants (GHz): 0.338, 0.146, 0.132

45
COc1ccc(N(C)[C@@H]2CSCC[C@H]2C(C)=O)c(S(N)(=O)=O)c1 C15H22N2O4S2
C -3.0745 -2.4162 -0.3346
C -3.9769 -4.5979 -0.3509
C -0.8960 -1.9338 0.5497
C 1.2688 3.1989 0.8322
H -0.6314 0.2429 2.5273
S 1.1021 1.2405 -3.2706
O 0.2545 3.8558 0.7560
H -3.8459 -4.7501 0.7212
H -0.4508 1.9063 -0.8090
O 0.5937 -1.8685 2.6657
H -2.3485 0.8801 -0.5995
S 0.5169 -2.5513 1.4124
H 2.0286 4.3072 2.4970
H 2.3851 1.4758 0.1797
H -1.7384 -3.8901 0.5302
H 0.5957 1.4549 2.2628
H 2.5203 2.5929 2.4637
H -4.8984 -5.0682 -0.6754
C -0.2905 0.9997 1.8276
H 2.9839 3.5169 -1.0486
C -2.2140 -0.1645 -0.3535
H 3.3011 1.3840 -2.3411
C -1.0198 -0.5820 0.2422
C 2.5251 2.1090 -2.5964
C 1.5839 2.1200 -0.1990
N 1.7732 -2.1311 0.4426
C -3.2245 -1.0628 -0.6446
C 0.6997 0.3463 -1.7659
C -1.9039 -2.8565 0.2713
H 2.9091 2.7495 -3.3888
C 2.1219 2.9381 -1.3934
O -4.1151 -3.2210 -0.6576
H 2.4811 -2.8523 0.4860
H -4.1429 -0.7370 -1.1114
H 1.3510 3.6489 -1.6941
H 2.1118 -1.2085 0.6788
O 0.4693 -3.9796 1.3796
H -1.0612 1.7663 1.7026
H -3.1333 -5.0357 -0.8862
C 0.3809 1.2349 -0.5598
H 3.2696 3.7288 1.3587
H 1.5200 -0.3281 -1.5154
N 0.0441 0.3293 0.5633
H -0.1583 -0.2739 -2.0158
C 2.3329 3.4819 1.8610

**COC(=O)Cc1nccc2c(F)c(OC)ccc12, C13H12FNO3**

Rotational constants (GHz): 0.647, 0.284, 0.221

30
COC(=O)Cc1nccc2c(F)c(OC)ccc12 C13H12FNO3
C -0.9689 -2.2001 -0.7115
C -2.0543 -0.1624 -0.0674
O -3.1784 -1.9032 -1.3702
C 1.4979 2.3303 0.9642
H 2.5427 1.1821 2.4157
H 1.3901 -3.5733 -0.5343
H 0.7857 1.2905 2.6536
H -4.1677 -0.1460 -1.8721
H -5.0834 -1.6659 -1.9427
H 1.4734 3.3301 -1.4552
C 2.4268 3.3160 -0.9334
H -2.9269 0.4716 -0.0605
H 3.3858 -2.7266 0.6595
N 2.5356 -0.9329 1.2414
H -4.7166 -0.9312 -0.3679
C 1.3802 -2.6101 -0.0480
C 1.5758 1.1604 1.9172
H -0.9055 1.2248 1.0524
O 0.6899 3.2232 1.0270
C -2.0999 -1.4114 -0.7232
H 3.2378 3.1029 -1.6195
C -4.3480 -1.1022 -1.3799
O 2.4488 2.2538 0.0266
C -0.9090 0.2596 0.5666
C 0.2149 -1.8056 -0.0746
C 2.4793 -2.1396 0.6107
F -0.9999 -3.3879 -1.3284
H 2.5785 4.2730 -0.4414
C 1.4675 -0.1711 1.2184
C 0.2477 -0.5486 0.5770